Calculated positions (Å) and forces (kcal/mol/Å, ±0.2), a distorted molecule. Atoms in the order of the SMILES, hydrogens last

C[C@@H]1O[C@H]1c1ccc(F)cc1

Energy above the relaxed shape: 23.2 kcal/mol

{"atoms": ["C", "C", "O", "C", "C", "C", "C", "C", "F", "C", "C", "H", "H", "H", "H", "H", "H", "H", "H", "H"],
 "positions": [[-2.988, -0.502, 1.63], [-1.724, -0.775, 0.878], [-0.645, -1.333, 1.637], [-0.492, -0.012, 1.109], [0.533, 0.174, 0.053], [1.015, -0.915, -0.672], [1.953, -0.731, -1.68], [2.396, 0.552, -1.947], [3.305, 0.734, -2.921], [1.945, 1.652, -1.243], [1.009, 1.451, -0.235], [-3.516, -1.432, 1.835], [-2.7, 0.132, 2.861], [-3.645, 0.141, 1.045], [-1.831, -1.226, -0.105], [-0.532, 0.771, 1.862], [0.665, -1.907, -0.429], [2.345, -1.561, -2.249], [2.326, 2.635, -1.478], [0.648, 2.298, 0.334]],
 "forces": [[18.0, 38.7, 72.1], [2.6, 3.6, 10.0], [-0.1, -0.3, -1.6], [1.0, 0.7, -0.4], [-0.1, -0.9, -0.2], [0.1, 1.2, 0.1], [0.2, -0.4, -0.4], [0.2, -0.1, -0.1], [-0.1, 0.0, 0.2], [0.1, 0.3, -0.2], [-0.3, -0.3, 0.4], [1.0, 1.9, 6.5], [-21.3, -47.2, -91.2], [1.1, 3.4, 5.2], [-1.7, -0.1, -0.4], [-0.7, -0.3, -0.3], [-0.1, -0.5, 0.2], [-0.1, 0.2, 0.1], [0.0, -0.2, 0.0], [0.1, 0.1, 0.1]]}